## Computed bond dissociation enthalpy by substituent (isolated molecules, 298.15 K, ±2 kJ/mol)

substituent: molecule | product | bond dissociation enthalpy (kJ/mol)
- dimethylamino: CN(C)c1nccc(OC(F)(F)F)n1 | CN(C)c1n[c]cc(OC(F)(F)F)n1 + [H] | 447.8
- tert-butyl: CC(C)(C)c1nccc(OC(F)(F)F)n1 | CC(C)(C)c1n[c]cc(OC(F)(F)F)n1 + [H] | 448.9
- isopropenyl: C=C(C)c1nccc(OC(F)(F)F)n1 | C=C(C)c1n[c]cc(OC(F)(F)F)n1 + [H] | 449.8
- amino: Nc1nccc(OC(F)(F)F)n1 | Nc1n[c]cc(OC(F)(F)F)n1 + [H] | 451.4
- benzyl: FC(F)(F)Oc1ccnc(Cc2ccccc2)n1 | FC(F)(F)Oc1c[c]nc(Cc2ccccc2)n1 + [H] | 451.7
- H: FC(F)(F)Oc1ccncn1 | FC(F)(F)Oc1c[c]ncn1 + [H] | 453.1

- dimethylamino: CC(CF)OC(=O)CN(C)C | CC([O])CF + CN(C)C[C]=O | 412.6
- methoxy: COCC(=O)OC(C)CF | COC[C]=O + CC([O])CF | 418.4
- H: CC(=O)OC(C)CF | C[C]=O + CC([O])CF | 422.5
- acetyl: CC(=O)CC(=O)OC(C)CF | CC(=O)C[C]=O + CC([O])CF | 423.3
- 2-thienyl: CC(CF)OC(=O)Cc1cccs1 | CC([O])CF + O=[C]Cc1cccs1 | 423.7
- carboxy: CC(CF)OC(=O)CC(=O)O | CC([O])CF + O=[C]CC(=O)O | 425.5
- 2-oxopropyl: CC(=O)CCC(=O)OC(C)CF | CC(=O)CC[C]=O + CC([O])CF | 426.7
- carboxymethyl: CC(CF)OC(=O)CCC(=O)O | CC([O])CF + O=[C]CCC(=O)O | 429.4

- mercapto: O=C(CS)Nc1cccc(Br)c1 | O=[C]Nc1cccc(Br)c1 + [CH2]S | 343.4
- acetamido: CC(=O)NCC(=O)Nc1cccc(Br)c1 | [CH2]NC(C)=O + O=[C]Nc1cccc(Br)c1 | 353.0
- methoxycarbonyl: COC(=O)CC(=O)Nc1cccc(Br)c1 | [CH2]C(=O)OC + O=[C]Nc1cccc(Br)c1 | 356.4
- acetoxy: CC(=O)OCC(=O)Nc1cccc(Br)c1 | [CH2]OC(C)=O + O=[C]Nc1cccc(Br)c1 | 361.8
- ethyl: CCCC(=O)Nc1cccc(Br)c1 | [CH2]CC + O=[C]Nc1cccc(Br)c1 | 368.4
- tert-butyl: CC(C)(C)CC(=O)Nc1cccc(Br)c1 | [CH2]C(C)(C)C + O=[C]Nc1cccc(Br)c1 | 368.8
- H: CC(=O)Nc1cccc(Br)c1 | [CH3] + O=[C]Nc1cccc(Br)c1 | 369.0
- isopropyl: CC(C)CC(=O)Nc1cccc(Br)c1 | [CH2]C(C)C + O=[C]Nc1cccc(Br)c1 | 370.2
- fluoro: O=C(CF)Nc1cccc(Br)c1 | O=[C]Nc1cccc(Br)c1 + [CH2]F | 372.7
- hydroxymethyl: O=C(CCO)Nc1cccc(Br)c1 | O=[C]Nc1cccc(Br)c1 + [CH2]CO | 378.3
- benzyl: O=C(CCc1ccccc1)Nc1cccc(Br)c1 | O=[C]Nc1cccc(Br)c1 + [CH2]Cc1ccccc1 | 378.8
- aminomethyl: NCCC(=O)Nc1cccc(Br)c1 | [CH2]CN + O=[C]Nc1cccc(Br)c1 | 383.8